Computed positions (Å) and forces (eV/Å, ±0.009), distorted molecules. Atoms in the order of the SMILES, hydrogens last

C=C[C@@H](S/C=C/[S@@](C)=O)C(F)F:

Energy above the relaxed shape: 0.31 eV

C1: at (-2.55, 0.59, -1.29); force (-0.16, 0.83, 0.66)
C2: at (-2.45, 0.66, 0.02); force (0.55, -1.59, 0.36)
C3: at (-1.77, -0.43, 0.85); force (0.39, -0.33, -2.09)
S4: at (-0.23, 0.15, 1.57); force (0.24, 0.16, 0.55)
C5: at (0.75, 0.29, 0.16); force (2.50, 1.46, 0.91)
C6: at (2.01, 0.85, 0.14); force (-2.50, -1.42, -0.63)
S7: at (2.82, 0.89, -1.43); force (0.66, 0.19, 0.24)
C8: at (4.18, -0.22, -0.99); force (0.76, 1.76, 0.79)
O9: at (1.99, 0.15, -2.39); force (-0.43, -0.23, -0.28)
C10: at (-2.60, -0.99, 1.95); force (-0.51, -0.15, 0.05)
F11: at (-3.73, -1.52, 1.44); force (-0.41, -0.36, -0.42)
F12: at (-3.00, 0.00, 2.77); force (0.13, 0.39, 0.62)
H13: at (-2.15, -0.23, -1.81); force (0.32, -0.77, -0.81)
H14: at (-3.00, 1.43, -1.81); force (-0.12, -0.03, -0.42)
H15: at (-2.85, 1.47, 0.56); force (-0.41, 1.09, 0.71)
H16: at (-1.52, -1.28, 0.16); force (-0.26, 0.76, 0.71)
H17: at (0.39, -0.05, -0.76); force (-0.72, -0.64, -1.33)
H18: at (2.49, 1.27, 0.97); force (0.57, 0.49, 0.84)
H19: at (3.73, -1.15, -0.72); force (-0.13, -0.71, 0.26)
H20: at (4.80, -0.29, -1.87); force (0.05, -0.14, -0.07)
H21: at (4.77, 0.27, -0.15); force (-0.76, -0.79, -0.97)
H22: at (-2.11, -1.77, 2.50); force (0.24, 0.00, 0.29)

C#CC/C=C/C=N/Cl:

Energy above the relaxed shape: 0.54 eV

C1: at (-0.59, 0.60, -2.96); force (0.80, -0.75, -1.70)
C2: at (-1.03, 0.54, -1.84); force (-0.40, 1.12, 0.26)
C3: at (-1.63, 0.72, -0.53); force (1.76, -2.11, 0.73)
C4: at (-0.67, 0.20, 0.59); force (-4.77, 1.76, 0.58)
C5: at (0.48, -0.29, 0.35); force (4.27, -0.97, 0.73)
C6: at (1.35, -0.71, 1.50); force (-1.77, 0.61, 1.02)
N7: at (2.52, -1.12, 1.24); force (1.12, -0.66, 0.54)
Cl8: at (3.40, -1.65, 2.72); force (-0.51, 0.39, -0.75)
H9: at (-0.17, 0.43, -3.96); force (-0.50, 0.37, 1.20)
H10: at (-1.93, 1.70, -0.29); force (-0.13, 1.74, -0.02)
H11: at (-2.54, 0.17, -0.54); force (-0.63, -0.64, 0.36)
H12: at (-1.02, 0.28, 1.64); force (0.00, -0.11, -0.82)
H13: at (0.95, -0.21, -0.60); force (0.10, -0.47, -0.50)
H14: at (0.92, -0.62, 2.56); force (0.66, -0.27, -1.63)

NC[C@@H](CC(N)=O)c1ccco1:

Energy above the relaxed shape: 0.25 eV

N1: at (-1.62, 1.02, 0.54); force (0.00, 0.01, 0.00)
C2: at (-0.29, 1.51, 0.16); force (0.01, -0.19, 0.28)
C3: at (0.69, 0.34, 0.00); force (0.50, -0.59, 0.10)
C4: at (0.78, -0.65, 1.20); force (-4.66, 3.70, 0.88)
C5: at (1.00, 0.17, 2.49); force (0.56, -0.71, -0.40)
N6: at (-0.11, 0.56, 3.17); force (-0.07, -0.12, -0.26)
O7: at (2.14, 0.41, 2.87); force (0.03, 0.19, 0.16)
C8: at (0.35, -0.45, -1.23); force (0.00, 0.04, 0.01)
C9: at (-0.10, -1.71, -1.45); force (0.02, 0.04, 0.00)
C10: at (-0.25, -1.85, -2.87); force (-0.01, -0.05, -0.02)
C11: at (0.12, -0.66, -3.40); force (0.00, 0.04, -0.05)
O12: at (0.49, 0.21, -2.42); force (-0.01, -0.03, -0.04)
H13: at (-2.28, 1.79, 0.54); force (-0.01, 0.00, 0.00)
H14: at (-1.95, 0.37, -0.16); force (0.00, 0.00, 0.00)
H15: at (0.07, 2.16, 0.95); force (-0.01, 0.02, 0.00)
H16: at (-0.29, 2.08, -0.77); force (0.04, -0.04, -0.03)
H17: at (1.68, 0.77, -0.14); force (-0.02, 0.05, -0.08)
H18: at (-0.23, -1.12, 1.30); force (0.95, -0.02, -0.13)
H19: at (1.52, -1.32, 1.09); force (2.64, -2.37, -0.43)
H20: at (-0.98, 0.59, 2.67); force (-0.01, 0.00, 0.01)
H21: at (0.03, 1.19, 3.94); force (0.04, 0.02, -0.03)
H22: at (-0.30, -2.46, -0.70); force (-0.01, -0.01, 0.00)
H23: at (-0.59, -2.71, -3.41); force (0.01, 0.02, 0.00)
H24: at (0.18, -0.28, -4.40); force (0.00, -0.01, 0.01)

C#Cc1ncccc1-c1ccco1:

Energy above the relaxed shape: 4.66 eV

C1: at (2.72, -0.68, 1.87); force (-3.51, 0.18, -6.18)
C2: at (2.08, -0.60, 0.73); force (4.12, -0.64, 8.76)
C3: at (1.38, -0.55, -0.47); force (0.49, 0.00, -1.52)
N4: at (2.09, -0.96, -1.52); force (4.46, -1.24, 7.63)
C5: at (1.61, -0.84, -2.60); force (-0.86, 0.97, -9.65)
C6: at (0.33, -0.32, -2.80); force (-1.35, -0.52, -8.28)
C7: at (-0.50, 0.04, -1.81); force (0.42, -0.40, -3.21)
C8: at (0.13, -0.04, -0.69); force (-0.02, 0.34, 10.77)
C9: at (-0.64, 0.29, 0.65); force (-3.65, 1.52, -3.81)
C10: at (-0.68, 0.44, 1.98); force (4.82, -2.34, -1.05)
C11: at (-1.86, 0.79, 2.44); force (-6.17, 4.20, 3.58)
C12: at (-2.67, 1.15, 1.37); force (5.38, -2.97, 1.37)
O13: at (-1.97, 0.73, 0.31); force (0.18, 0.36, -2.60)
H14: at (3.23, -0.93, 2.80); force (-0.30, 0.31, -0.65)
H15: at (2.40, -1.02, -3.48); force (-2.39, 0.12, 1.38)
H16: at (-0.06, -0.29, -4.08); force (1.12, -0.03, 4.17)
H17: at (-1.46, 0.35, -1.85); force (-2.51, 0.88, -0.57)
H18: at (0.13, 0.04, 2.44); force (2.01, -0.45, 2.16)
H19: at (-2.19, 1.13, 3.50); force (1.03, -1.12, -1.71)
H20: at (-3.66, 1.29, 1.31); force (-3.29, 0.84, -0.58)